Bond lengths and angles (computed, isolated molecules, atoms numbered as in the SMILES, hydrogens last)

COC(=O)/C=C/C=C/C=C/Cl

bond: length (Å)
C1-O2: 1.431
O2-C3: 1.345
C3=O4: 1.207
C3-C5: 1.474
C5=C6: 1.343
C6-C7: 1.442
C7=C8: 1.349
C8-C9: 1.444
C9=C10: 1.338
C10-Cl11: 1.719
C1-H12: 1.084
C1-H13: 1.087
C1-H14: 1.087
C5-H15: 1.081
C6-H16: 1.084
C7-H17: 1.085
C8-H18: 1.085
C9-H19: 1.083
C10-H20: 1.080

angle: value (degrees)
C1-O2-C3: 114.3
O2-C3-O4: 123.4
O2-C3-C5: 110.8
O4-C3-C5: 125.7
C3-C5-C6: 120.3
C5-C6-C7: 123.8
C6-C7-C8: 122.8
C7-C8-C9: 123.2
C8-C9-C10: 122.2
C9-C10-Cl11: 122.5

COC(=O)/C=C/C=C/C=C\Cl

bond: length (Å)
C1-O2: 1.431
O2-C3: 1.345
C3=O4: 1.207
C3-C5: 1.474
C5=C6: 1.343
C6-C7: 1.442
C7=C8: 1.349
C8-C9: 1.443
C9=C10: 1.339
C10-Cl11: 1.722
C1-H12: 1.087
C1-H13: 1.084
C1-H14: 1.087
C5-H15: 1.081
C6-H16: 1.084
C7-H17: 1.085
C8-H18: 1.083
C9-H19: 1.083
C10-H20: 1.078

angle: value (degrees)
C1-O2-C3: 114.2
O2-C3-O4: 123.4
O2-C3-C5: 110.9
O4-C3-C5: 125.7
C3-C5-C6: 120.3
C5-C6-C7: 123.7
C6-C7-C8: 122.8
C7-C8-C9: 122.7
C8-C9-C10: 126.0
C9-C10-Cl11: 123.6